**Heats of reaction (computed, gas phase, 298.15 K, ±2 kJ/mol)**

| reaction | type | heat of reaction (kJ/mol) |
| --- | --- | --- |
| BrCc1ncns1 + chlorine (ClCl) ⇌ ClC(Br)c1ncns1 + hydrogen chloride (Cl) | chlorination of a saturated carbon | -100 |
| BrCc1ncns1 + chlorine (ClCl) ⇌ Clc1nsc(CBr)n1 + hydrogen chloride (Cl) | chlorination of the aromatic ring | -113 |
| BrCc1nnn[nH]1 + chlorine (ClCl) ⇌ ClC(Br)c1nnn[nH]1 + hydrogen chloride (Cl) | chlorination of a saturated carbon | -96 |
| BrCc1nnn[nH]1 + ammonia (N) ⇌ NCc1nnn[nH]1 + hydrogen bromide (Br) | exchange of bromine for amino | 4 |
| Brc1cc[nH]c1 + nitric acid (O[N+](=O)[O-]) ⇌ O=[N+]([O-])c1[nH]ccc1Br + water (O) | nitration of the aromatic ring with nitric acid | -117 |
| Brc1cc[nH]c1 + chlorine (ClCl) ⇌ Clc1cc(Br)c[nH]1 + hydrogen chloride (Cl) | chlorination of the aromatic ring | -111 |
| Brc1ccnnc1 + chlorine (ClCl) ⇌ Clc1cc(Br)cnn1 + hydrogen chloride (Cl) | chlorination of the aromatic ring | -119 |
| Brc1ccnnc1 + hydrogen chloride (Cl) ⇌ Clc1ccnnc1 + hydrogen bromide (Br) | exchange of bromine for chlorine | 4 |